**Electron affinities of radicals, computed (gas phase, 298.15 K, machine-learned potential, ±0.02 eV)**

{"radical": "[NH]S(=O)(=O)c1ncco1", "anion": "[NH-]S(=O)(=O)c1ncco1", "electron_affinity_ev": 3.722}
{"radical": "[NH]S(=O)(=O)c1nccs1", "anion": "[NH-]S(=O)(=O)c1nccs1", "electron_affinity_ev": 3.731}
{"radical": "[NH]S(=O)(=O)c1ncnc2nc(C(F)F)ccc12", "anion": "[NH-]S(=O)(=O)c1ncnc2nc(C(F)F)ccc12", "electron_affinity_ev": 4.065}